Calculated bond lengths and angles of Cc1ccc(/C=C/[C@H]2C[C@@H]2C=O)cc1 (gas phase, atoms numbered as in the SMILES, hydrogens last)

bond: length (Å)
C1-C2: 1.502
C2:C3: 1.391
C3:C4: 1.390
C4:C5: 1.396
C5-C6: 1.465
C6=C7: 1.339
C7-C8: 1.469
C8-C9: 1.489
C9-C10: 1.508
C10-C11: 1.475
C11=O12: 1.211
C5:C13: 1.400
C13:C14: 1.385
C14:C2: 1.398
C10-C8: 1.534

angle: value (degrees)
C1-C2-C3: 121.3
C1-C2-C14: 120.8
C3-C2-C14: 117.9
C2-C3-C4: 120.9
C3-C4-C5: 121.3
C4-C5-C6: 118.9
C4-C5-C13: 117.7
C6-C5-C13: 123.3
C5-C6-C7: 126.8
C6-C7-C8: 123.2
C7-C8-C9: 120.6
C7-C8-C10: 118.3
C9-C8-C10: 59.8
C8-C9-C10: 61.6